## Calculated conformers of CP(C)[C@@H]1CC[C@]2(S)[C@H](CCCC[C@@H]2/C=N/O)C1 (gas phase, atoms numbered as in the SMILES, hydrogens last, from a machine-learned potential, ±0.1 kcal/mol)

conformer: shape | relative energy (kcal/mol)
1: C1-P2-C4-C5 -49°; C6-C7-S8-H30 87°; C13-C14-C15-N16 130°; C15-N16-O17-H42 179°; P2 on C4 equatorial; S8 on C7 axial; C14 on C7 equatorial; C10 on C9 equatorial | 0.00
2: C1-P2-C4-C5 -170°; C6-C7-S8-H30 -56°; C13-C14-C15-N16 119°; C15-N16-O17-H42 -179°; P2 on C4 equatorial; S8 on C7 axial; C14 on C7 equatorial; C10 on C9 equatorial | 0.77
3: C1-P2-C4-C5 -50°; C6-C7-S8-H30 -47°; C13-C14-C15-N16 -8°; C15-N16-O17-H42 -179°; P2 on C4 equatorial; S8 on C7 axial; C14 on C7 equatorial; C10 on C9 equatorial | 1.01
4: C1-P2-C4-C5 -170°; C6-C7-S8-H30 48°; C13-C14-C15-N16 121°; C15-N16-O17-H42 179°; P2 on C4 equatorial; S8 on C7 axial; C14 on C7 equatorial; C10 on C9 equatorial | 1.49
5: C1-P2-C4-C5 77°; C6-C7-S8-H30 -56°; C13-C14-C15-N16 119°; C15-N16-O17-H42 -179°; P2 on C4 equatorial; S8 on C7 axial; C14 on C7 equatorial; C10 on C9 equatorial | 1.66